Electron affinities of radicals (computed, isolated molecules, 298.15 K, ±0.6 kcal/mol):

radical,anion,electron affinity (kcal/mol)
[CH2]S(=O)(=O)C1(OC)SCNC2CCCC21,[CH2-]S(=O)(=O)C1(OC)SCNC2CCCC21,58.3